**Electron affinities of radicals (computed, isolated molecules, 298.15 K, machine-learned potential, ±0.5 kcal/mol)**

| radical | anion | electron affinity (kcal/mol) |
| --- | --- | --- |
| [CH2]S(=O)C=CCOC | [CH2-]S(=O)C=CCOC | 43.4 |
| [CH2]C(=O)OC=CCOC | [CH2-]C(=O)OC=CCOC | 52.6 |
| [CH2]S(=O)(=O)C=CCOC | [CH2-]S(=O)(=O)C=CCOC | 53.0 |
| COCC=C[S] | COCC=C[S-] | 54.4 |
| COP(=O)(C=C[CH]C=O)OC | COP(=O)(C=C[CH-]C=O)OC | 64.1 |
| COCC=CP([O])(=O)O | COCC=CP(=O)([O-])O | 98.9 |